Reaction enthalpies from bond strengths (calculated, isolated molecules, 298.15 K, bond dissociation enthalpies in kJ/mol, machine-learned potential, ±2 kJ/mol):

C1Nc2nnsc2N1 + CCl (chloromethane) -> C (methane) + ClC1Nc2nnsc2N1: ΔH -57.8 kJ/mol
  broken: H-C in C1Nc2nnsc2N1 355.6, C-Cl in CCl (chloromethane) 349.7
  formed: H-C in C (methane) 438.0, C-Cl in ClC1Nc2nnsc2N1 325.1